**Enthalpies of isomers of C10H9F3 (calculated, gas phase, 298.15 K, from a machine-learned potential, ±0.2 kcal/mol)**

isomer: enthalpy above the lowest of these (kcal/mol)
- Cc1ccc(/C=C/C(F)(F)F)cc1: 0.0
- Cc1ccc(/C=C\C(F)(F)F)cc1: 4.2